Geometry (computed, isolated molecules, Å, at the energy minimum)

20
C9H9NO
H -1.4731 3.1936 1.3704
H 2.2766 0.9216 0.7949
C -0.1500 -2.7957 -0.6413
C 0.2174 1.3389 0.4128
H 1.7062 -3.8984 -1.7981
O 0.4303 2.6365 0.7594
H -2.0672 -0.9263 -0.6236
N 0.6869 -3.8457 0.1375
H -0.3179 4.4849 0.9774
C -1.0106 0.8209 0.0149
H -1.0793 3.5523 -0.3291
H -1.8907 1.4426 -0.0366
C -1.1073 -0.5294 -0.3188
C 1.2218 -0.8343 0.1381
C -0.0042 -1.3720 -0.2695
H -1.1543 -3.1151 -0.8904
C -0.6821 3.5056 0.6863
C 1.3334 0.5015 0.4767
C 0.9704 -3.6105 -1.0626
H 2.0936 -1.4711 0.2017

Structure: COc1ccc([C@H]2C=N2)cc1

11
C3H5NOS
S -0.7219 0.6443 0.7215
C 1.6907 -0.6746 0.7637
H -1.7626 1.5034 -1.2048
N 1.3251 -0.9896 -0.3957
H -0.2337 -1.7680 1.0291
C 0.2638 -0.8656 0.6963
H 2.5779 -0.4188 1.3161
H -1.8622 -0.2805 -1.1537
H -0.3236 0.5194 -1.6155
O 0.2654 1.7450 0.8440
C -1.2189 0.5848 -1.0010

Structure: C[S@](=O)[C@@H]1C=N1

7
C3H2N2
H -1.0957 1.5250 -1.0563
H -0.8749 -0.7712 1.0194
C 1.1730 -0.2395 0.6769
N 2.2851 -0.1752 0.9899
C -0.2178 -0.3065 0.3001
N -0.5268 -0.5901 -1.1892
C -0.7430 0.5575 -0.7409

Structure: N#C[C@H]1C=N1

11
C3H6N2
H -0.9054 -0.5391 1.4392
N 0.5141 -1.3210 0.1395
C -0.4081 0.9186 -0.0199
H 0.7302 -1.3354 -0.8494
H 0.3455 -2.2770 0.4187
H 1.8961 1.7427 0.0780
C 0.9321 1.3995 -0.2597
N 0.3396 1.1585 -1.3428
H -1.5645 -0.8601 -0.1624
C -0.6740 -0.5095 0.3730
H -1.2056 1.6226 0.1858

Structure: NC[C@H]1C=N1

7
C2H3NO
O -0.7378 0.9587 0.7074
C 0.2639 0.2560 0.0603
H -0.7639 1.8491 0.3500
N -0.0987 -0.4714 -1.2198
H 1.2444 0.7124 0.0924
H 0.0147 -2.1632 0.1739
C 0.0775 -1.1416 -0.1643

Structure: O[C@H]1C=N1